**Geometry (calculated, gas phase, Å, at the energy minimum)**

16
C6H8N2
C -1.261 -0.989 -2.745
H 2.850 1.327 0.146
C -2.126 -0.741 -1.585
H 1.875 -0.731 1.088
H 1.397 1.027 -0.513
C 0.106 0.299 1.729
H -0.083 -0.397 2.546
N 1.861 1.286 0.349
C -0.720 -0.070 0.580
C 1.591 0.287 1.375
H 2.157 0.550 2.267
H -0.171 1.298 2.064
C -1.355 -0.374 -0.398
H -2.827 0.052 -1.846
H -2.711 -1.642 -1.398
N -0.582 -1.182 -3.659
SMILES: N#CCC#CCCN

15
C6H7NO
C -0.648 -2.166 0.258
H -1.931 -0.825 1.340
O 0.419 -2.129 1.180
H -0.282 -2.295 -0.764
H -1.245 -3.037 0.519
C -0.751 0.283 0.012
N 3.315 1.792 -0.689
C 0.767 2.401 -0.563
C 2.192 2.059 -0.633
H -2.357 -1.014 -0.361
H 0.991 -1.395 0.943
H 0.471 2.830 -1.520
H 0.638 3.175 0.194
C -1.521 -0.916 0.334
C -0.058 1.235 -0.247
SMILES: N#CCC#CCCO

18
C6H8N2O2
H 0.597 -3.834 1.231
H 1.955 -1.661 1.022
C 1.179 -0.188 -0.272
C 1.216 -1.553 0.225
O -1.268 3.748 -1.022
N -0.197 -3.226 1.258
C -0.849 2.642 -0.733
H -1.067 -3.568 1.624
H 1.496 -2.251 -0.566
H -2.554 1.902 0.037
H -1.239 0.765 0.078
H 1.219 3.039 -0.514
H 0.760 2.453 -2.097
N -1.596 1.679 -0.160
C -0.151 -1.962 0.774
C 0.614 2.294 -1.029
O -1.115 -1.224 0.783
C 1.000 0.945 -0.641
SMILES: NC(=O)CC#CCC(N)=O

14
C5H6ClNO
Cl -2.372 2.169 -0.981
H 2.036 -1.251 -0.361
H -0.429 3.376 -0.448
H -0.369 2.698 -2.085
H -1.563 -2.390 0.943
H -1.243 -0.792 0.338
C 0.407 -1.942 0.794
C 0.138 1.348 -0.548
C -0.607 2.489 -1.047
C 0.731 0.385 -0.130
C 1.365 -0.823 0.383
H 1.971 -0.597 1.260
O 0.849 -3.000 1.193
N -0.912 -1.671 0.690
SMILES: NC(=O)CC#CCCl